Isomers, computed (isolated molecules, 298.15 K):

**C10H16N6O2S2 (±4 kJ/mol)**

isomer	enthalpy above the lowest of these (kJ/mol)
C#C[C@@H]1[C@@H](CN)SCN1C[C@@H](c1cn[nH]n1)S(N)(=O)=O	0
CS[C@@H]1[C@@H](NN)[C@@H](O)C[C@H]1/N=C\O/N=C/c1csnn1	106

**C12H23F2N (±3 kJ/mol)**

isomer	enthalpy above the lowest of these (kJ/mol)
CC(C)(C)[C@@H]1CCC[C@](CN)(C(F)F)C1	0
CC(C)(C)[C@@]1(C)C[C@](C)(C(F)F)CCN1	29

**C4H6N2O (±1.4 kJ/mol)**

isomer	enthalpy above the lowest of these (kJ/mol)
OCc1cnc[nH]1	0
N#CCC(=O)CN	24
NCc1ncco1	27
N#CC[C@@H](N)C=O	34
CC(=O)CN=C=N	52
Nc1cocc1N	59
N#C[C@@H]1CNCO1	74
CCc1cnno1	137
CCc1conn1	144
N#CN1C[C@@H]1CO	159
CNc1cnoc1	164
[N-]=[N+]=C/C=C/CO	205

**C9H7NO4 (±1 kJ/mol)**

isomer	enthalpy above the lowest of these (kJ/mol)
O=C[C@@H]1O[C@H]1c1ccc([N+](=O)[O-])cc1	0
O=C[C@@H]1O[C@@H]1c1ccc([N+](=O)[O-])cc1	6

**C6H9BrO3S (±0.9 kJ/mol)**

isomer	enthalpy above the lowest of these (kJ/mol)
C=C[C@@H](OC(=O)CBr)[S@](C)=O	0
C=C[C@@H](OC(=O)CBr)[S@@](C)=O	1

**C7H7ClS (±0.8 kJ/mol)**

isomer	enthalpy above the lowest of these (kJ/mol)
C/C(Cl)=C/c1cccs1	0
C/C(Cl)=C\c1cccs1	4

**C10H13NOS (±1 kJ/mol)**

isomer	enthalpy above the lowest of these (kJ/mol)
C/N=C(\Cc1ccccc1)[S@@](C)=O	0
C/N=C(/Cc1ccccc1)[S@@](C)=O	1

**C11H20N4O (±1.1 kJ/mol)**

isomer	enthalpy above the lowest of these (kJ/mol)
NC[C@@H]1CCCC[C@H]1Cc1ocnc1NN	0
NC[C@@H]1CCCC[C@@H]1Cc1ocnc1NN	7